**(NaF)3 clusters by shape (machine-learned potential, ±0.017 eV), calculated**

| shape | neighbours per atom | length × width × height (Å) | energy above the lowest (eV) |
| --- | --- | --- | --- |
| flat sheet | 2.3 | 4.2 × 2.5 × 0.0 | 0.08 |
| flat ring | 2.0 | 4.1 × 3.6 × 0.0 | 0.00 |
| chain | 1.7 | 10.1 × 0.0 × 0.0 | 1.78 |

Lowest (Å):
Na 1.073 2.221 -2.318
Na -1.108 2.109 0.382
F -0.519 3.057 -1.336
F 2.063 0.542 -1.687
Na 1.361 -0.317 0.036
F -0.216 0.416 1.117


**Lowest clusters found of 5 units (errors not measured)**

| compound | lowest cluster | binding energy per unit, from single units (kcal/mol) |
| --- | --- | --- |
| ZnO | flat ring | 92.6 |
| AgCl | puckered ring | 37.8 |
| CdO | flat ring | 77.4 |
| BeO | flat ring | 127.9 |
| AgF | flat ring | 37.7 |
| CdS | puckered ring | 70.1 |
| ZnS | puckered ring | 76.9 |
| BN | flat ring | 154.3 |
| AgBr | puckered ring | 37.3 |